Heats of reaction, calculated (isolated molecules, 298.15 K, ±3 kJ/mol)

{"reaction": "O=C1CC([N+](=O)[O-])CCN1Cl + ClCl (chlorine) = O=C1CC(Cl)([N+](=O)[O-])CCN1Cl + Cl (hydrogen chloride)", "type": "chlorination of a saturated carbon", "reaction_enthalpy_kj_per_mol": -106}
{"reaction": "O=C1CC([N+](=O)[O-])CCN1Cl + ClCl (chlorine) = O=C1CC([N+](=O)[O-])C(Cl)CN1Cl + Cl (hydrogen chloride)", "type": "chlorination of a saturated carbon", "reaction_enthalpy_kj_per_mol": -110}
{"reaction": "C#CNC(=S)NN + [H][H] (hydrogen) = C=CNC(=S)NN", "type": "hydrogenation of the C#C bond to C=C", "reaction_enthalpy_kj_per_mol": -201}
{"reaction": "CN(C)CC=Cc1cccc(C(F)(F)F)c1 + ClCl (chlorine) = CN(C)C(Cl)C=Cc1cccc(C(F)(F)F)c1 + Cl (hydrogen chloride)", "type": "chlorination of a saturated carbon", "reaction_enthalpy_kj_per_mol": -144}
{"reaction": "CN(C)CC=Cc1cccc(C(F)(F)F)c1 + ClCl (chlorine) = CN(C)CC=Cc1cc(C(F)(F)F)ccc1Cl + Cl (hydrogen chloride)", "type": "chlorination of the aromatic ring", "reaction_enthalpy_kj_per_mol": -119}
{"reaction": "NC(Cl)C(=O)OCC(F)(F)F + C (methane) = CC(N)Cl + O=COCC(F)(F)F", "type": "exchange of groups with methane", "reaction_enthalpy_kj_per_mol": 16}
{"reaction": "NC(Cl)C(=O)OCC(F)(F)F + ClCl (chlorine) = NC(Cl)(Cl)C(=O)OCC(F)(F)F + Cl (hydrogen chloride)", "type": "chlorination of a saturated carbon", "reaction_enthalpy_kj_per_mol": -97}